**Bonds broken and formed (calculated, isolated molecules, 298.15 K, bond dissociation enthalpies in kJ/mol, ±3 kJ/mol)**

CC(C)(C)c1nccc(C(F)(F)F)n1 + hydrogen peroxide (OO) -> CC(C)(C)c1nccc(O)n1 + OC(F)(F)F; broken C-C in CC(C)(C)c1nccc(C(F)(F)F)n1 427.4, O-O in hydrogen peroxide (OO) 209.5; formed C-O in CC(C)(C)c1nccc(O)n1 482.6, C-O in OC(F)(F)F 479.6; ΔH 636.9 - 962.2 = -325.3 kJ/mol